Conformers, calculated (gas phase, atoms numbered as in the SMILES, hydrogens last, machine-learned potential, ±0.4 kJ/mol)

CC[C@@]12CCCCN[C@@]1([C@@H](C)NS(=O)(=O)c1ncccn1)CCN2

conformer: shape | energy above the lowest (kJ/mol)
- 1: C1-C2-C3-C4 74°; N8-C9-C10-C11 53°; C9-C10-N12-S13 160°; C10-N12-S13-O14 178°; N12-S13-C16-N17 82°; hydrogen bond N12-H···N24 1.85 Å | 0.00
- 2: C1-C2-C3-C4 74°; N8-C9-C10-C11 56°; C9-C10-N12-S13 160°; C10-N12-S13-O14 -11°; N12-S13-C16-N17 63°; hydrogen bond N12-H···N24 1.84 Å | 3.57
- 3: C1-C2-C3-C4 73°; N8-C9-C10-C11 52°; C9-C10-N12-S13 162°; C10-N12-S13-O14 49°; N12-S13-C16-N17 85°; hydrogen bond N12-H···N24 1.84 Å | 4.72
- 4: C1-C2-C3-C4 73°; N8-C9-C10-C11 54°; C9-C10-N12-S13 165°; C10-N12-S13-O14 -152°; N12-S13-C16-N17 -160°; hydrogen bond N12-H···N24 1.84 Å | 6.75
- 5: C1-C2-C3-C4 -176°; N8-C9-C10-C11 57°; C9-C10-N12-S13 163°; C10-N12-S13-O14 -13°; N12-S13-C16-N17 -174°; hydrogen bond N12-H···N24 1.86 Å | 20.19

CC[C@@]12CCCCN[C@@]1([C@H](C)NS(=O)(=O)c1ncccn1)CCN2

- 1: C1-C2-C3-C4 60°; N8-C9-C10-C11 169°; C9-C10-N12-S13 -156°; C10-N12-S13-O14 175°; N12-S13-C16-N17 -113°; hydrogen bond N12-H···N8 2.03 Å | 0.00
- 2: C1-C2-C3-C4 58°; N8-C9-C10-C11 175°; C9-C10-N12-S13 -123°; C10-N12-S13-O14 53°; N12-S13-C16-N17 -75° | 0.08
- 3: C1-C2-C3-C4 59°; N8-C9-C10-C11 165°; C9-C10-N12-S13 -160°; C10-N12-S13-O14 15°; N12-S13-C16-N17 128°; hydrogen bond N12-H···N8 2.03 Å | 3.97
- 4: C1-C2-C3-C4 45°; N8-C9-C10-C11 173°; C9-C10-N12-S13 -127°; C10-N12-S13-O14 -8°; N12-S13-C16-N17 -149° | 5.55
- 5: C1-C2-C3-C4 54°; N8-C9-C10-C11 169°; C9-C10-N12-S13 -159°; C10-N12-S13-O14 12°; N12-S13-C16-N17 -43°; hydrogen bond N12-H···N8 2.07 Å | 5.78

CC[C@@]12CCCCN[C@]1([C@@H](C)NS(=O)(=O)c1ncccn1)CCN2

- 1: C1-C2-C3-C4 49°; N8-C9-C10-C11 -174°; C9-C10-N12-S13 135°; C10-N12-S13-O14 24°; N12-S13-C16-N17 -57° | 0.00
- 2: C1-C2-C3-C4 50°; N8-C9-C10-C11 52°; C9-C10-N12-S13 168°; C10-N12-S13-O14 -163°; N12-S13-C16-N17 29°; hydrogen bond N12-H···N24 1.91 Å | 1.17
- 3: C1-C2-C3-C4 70°; N8-C9-C10-C11 -48°; C9-C10-N12-S13 140°; C10-N12-S13-O14 -2°; N12-S13-C16-N17 -52° | 1.18
- 4: C1-C2-C3-C4 48°; N8-C9-C10-C11 -172°; C9-C10-N12-S13 139°; C10-N12-S13-O14 177°; N12-S13-C16-N17 -96° | 4.02
- 5: C1-C2-C3-C4 55°; N8-C9-C10-C11 -85°; C9-C10-N12-S13 149°; C10-N12-S13-O14 -168°; N12-S13-C16-N17 -140° | 6.31

CC[C@@]12CCCCN[C@]1([C@H](C)NS(=O)(=O)c1ncccn1)CCN2

- 1: C1-C2-C3-C4 74°; N8-C9-C10-C11 70°; C9-C10-N12-S13 -111°; C10-N12-S13-O14 10°; N12-S13-C16-N17 -128° | 0.00
- 2: C1-C2-C3-C4 39°; N8-C9-C10-C11 -50°; C9-C10-N12-S13 -162°; C10-N12-S13-O14 177°; N12-S13-C16-N17 98°; hydrogen bond N12-H···N24 1.99 Å | 2.97
- 3: C1-C2-C3-C4 58°; N8-C9-C10-C11 63°; C9-C10-N12-S13 -123°; C10-N12-S13-O14 42°; N12-S13-C16-N17 -44° | 6.05
- 4: C1-C2-C3-C4 74°; N8-C9-C10-C11 -43°; C9-C10-N12-S13 -137°; C10-N12-S13-O14 169°; N12-S13-C16-N17 136° | 7.14
- 5: C1-C2-C3-C4 55°; N8-C9-C10-C11 -174°; C9-C10-N12-S13 -146°; C10-N12-S13-O14 167°; N12-S13-C16-N17 -40° | 8.69

C=C[C@@H](OC/C=C\C(C)C)c1ccc(N)cc1

- 1: C1-C2-C3-O4 -1°; C2-C3-O4-C5 -167°; C3-O4-C5-C6 -169°; O4-C5-C6-C7 88°; C6-C7-C8-C9 123° | 0.00
- 2: C1-C2-C3-O4 0°; C2-C3-O4-C5 -167°; C3-O4-C5-C6 -170°; O4-C5-C6-C7 88°; C6-C7-C8-C9 124° | 0.32
- 3: C1-C2-C3-O4 125°; C2-C3-O4-C5 -168°; C3-O4-C5-C6 -166°; O4-C5-C6-C7 114°; C6-C7-C8-C9 119° | 2.95
- 4: C1-C2-C3-O4 127°; C2-C3-O4-C5 -170°; C3-O4-C5-C6 -169°; O4-C5-C6-C7 107°; C6-C7-C8-C9 -119° | 3.25
- 5: C1-C2-C3-O4 -135°; C2-C3-O4-C5 -168°; C3-O4-C5-C6 -179°; O4-C5-C6-C7 -134°; C6-C7-C8-C9 125° | 4.76

N#C[C@@H]1CO[C@@H](C(=O)O)C1

- 1: O5-C6-C7-O8 174°; C6-C7-O9-H15 1°; hydrogen bond O9-H···O5 1.92 Å | 0.00
- 2: O5-C6-C7-O8 30°; C6-C7-O9-H15 -177° | 0.64
- 3: O5-C6-C7-O8 177°; C6-C7-O9-H15 -1°; hydrogen bond O9-H···O5 1.94 Å | 2.72
- 4: O5-C6-C7-O8 94°; C6-C7-O9-H15 176° | 3.78
- 5: O5-C6-C7-O8 -150°; C6-C7-O9-H15 178° | 4.29